Calculated positions (bohr) and forces (hartree/bohr, ±0.00018), a distorted molecule. Atoms in the order of the SMILES, hydrogens last

**N#C[C@](O)([SiH3])CCCl**

Energy above the relaxed shape: 0.1774 hartree

atom	x (bohr)	y (bohr)	z (bohr)	Fx (hartree/bohr)	Fy (hartree/bohr)	Fz (hartree/bohr)
N1	-5.089	1.894	0.398	0.0289	-0.0067	-0.0018
C2	-2.923	1.423	0.540	0.0204	0.0022	0.0236
C3	0.337	0.939	0.915	-0.0579	0.0537	-0.0815
O4	1.165	0.923	3.372	-0.0181	-0.0168	-0.0179
Si5	1.304	3.997	-1.248	0.0668	-0.1534	-0.0580
C6	0.610	-1.442	-0.814	-0.0875	0.0638	-0.0131
C7	-1.155	-3.376	0.140	0.2114	-0.1031	-0.0179
Cl8	-0.291	-4.753	3.052	-0.0164	0.0099	0.0108
H9	0.384	-0.641	3.961	0.0117	0.0062	0.0145
H10	0.513	4.253	-3.950	-0.0068	-0.0085	0.0109
H11	0.970	5.909	0.007	-0.0282	0.1340	0.0844
H12	4.212	3.469	-1.322	-0.0216	0.0072	-0.0031
H13	0.198	-1.027	-3.018	0.0013	-0.0030	0.0539
H14	2.383	-1.961	-0.786	0.0945	-0.0326	0.0061
H15	-0.336	-5.274	-1.272	-0.0200	0.0443	0.0323
H16	-2.709	-3.519	-0.629	-0.1785	0.0027	-0.0432